Calculated acidities (gas phase, 298.15 K, from a machine-learned potential, ±2 kJ/mol)

C#CC1CN(C(=O)O)CCO1

ion formed,atom,deprotonation enthalpy (kJ/mol)
C#CC1CN(C(=O)[O-])CCO1,O,1418
[C-]#CC1CN(C(=O)O)CCO1,C,1545

C#CC1CN(C(C)=O)CCO1

ion formed,atom,deprotonation enthalpy (kJ/mol)
[C-]#CC1CN(C(C)=O)CCO1,C,1530
C#CC1CN(C([CH2-])=O)CCO1,C,1545

C#CC1CN(C(C)C)CCO1

ion formed,atom,deprotonation enthalpy (kJ/mol)
[C-]#CC1CN(C(C)C)CCO1,C,1570

C#CC1CN(C(N)=O)CCO1

ion formed,atom,deprotonation enthalpy (kJ/mol)
C#CC1CN(C([NH-])=O)CCO1,N,1480
[C-]#CC1CN(C(N)=O)CCO1,C,1542